**Bonds broken and formed, computed (gas phase, 298.15 K, bond dissociation enthalpies in kJ/mol, ±1.9 kJ/mol)**

C1SCC2CCC2CS1 + chloromethane, CCl -> methane, C + ClC1SCC2CCC2CS1; broken H-C in C1SCC2CCC2CS1 369, C-Cl in chloromethane, CCl 350; formed H-C in methane, C 438, C-Cl in ClC1SCC2CCC2CS1 290; ΔH 719 - 728 = -9 kJ/mol

N#CCF + ammonia, N -> N#CCN + hydrogen fluoride, F; broken C-F in N#CCF 413, N-H in ammonia, N 449; formed C-N in N#CCN 326, F-H in hydrogen fluoride, F 570; ΔH 862 - 896 = -34 kJ/mol

NCCCN=O + water, O -> NCO + CCN=O; broken C-C in NCCCN=O 339, O-H in water, O 496; formed C-O in NCO 387, C-H in CCN=O 423; ΔH 835 - 810 = 25 kJ/mol

CC=CO[N+](=O)[O-] + methane, C -> ethane, CC + C=CO[N+](=O)[O-]; broken C-C in CC=CO[N+](=O)[O-] 440, C-H in methane, C 438; formed C-C in ethane, CC 377, C-H in C=CO[N+](=O)[O-] 480; ΔH 878 - 857 = 21 kJ/mol